# Enthalpies of isomers of C10H20NP (calculated, isolated molecules, 298.15 K, ±0.5 kcal/mol)

| isomer | relative enthalpy (kcal/mol) |
| --- | --- |
| CP(C)N1CC[C@@H]2CCCC[C@@H]21 | 0.0 |
| CP(C)N1CCC[C@@H]2CCC[C@@H]21 | 2.3 |
| CP(C)[C@@]12CCC[C@@H]1CNCC2 | 12.9 |